# Bond dissociation enthalpies (computed, gas phase, 298.15 K, machine-learned potential, ±0.5 kcal/mol)

## C=Cc1ccc(Cl)s1

bond	radicals formed	bond dissociation enthalpy (kcal/mol)
C-C	vinyl radical, [CH]=C + Clc1cc[c]s1	122.1
C-H	C=Cc1c[c]c(Cl)s1 + hydrogen atom, [H]	117.2
C-H	C=Cc1[c]cc(Cl)s1 + hydrogen atom, [H]	115.6
C-H	[CH]=Cc1ccc(Cl)s1 + hydrogen atom, [H]	111.7
C-H	C=[C]c1ccc(Cl)s1 + hydrogen atom, [H]	101.7
C-Cl	C=Cc1cc[c]s1 + chlorine atom, [Cl]	97.9

## O=C1CC([N+](=O)[O-])CCN1S

bond	radicals formed	bond dissociation enthalpy (kcal/mol)
C-H	O=C1CC([N+](=O)[O-])[CH]CN1S + hydrogen atom, [H]	100.2
C-H	O=C1[CH]C([N+](=O)[O-])CCN1S + hydrogen atom, [H]	94.9
C-H	O=C1C[C]([N+](=O)[O-])CCN1S + hydrogen atom, [H]	93.7
C-H	O=C1CC([N+](=O)[O-])C[CH]N1S + hydrogen atom, [H]	91.7
S-H	O=C1CC([N+](=O)[O-])CCN1[S] + hydrogen atom, [H]	75.5
N-S	O=C1CC([N+](=O)[O-])CC[N]1 + sulfanyl radical, [SH]	69.1
C-N	O=C1C[CH]CCN1S + O=[N+][O-]	59.9

## C#CCP(COCS)c1nn[nH]n1

bond	radicals formed	bond dissociation enthalpy (kcal/mol)
C-H	[C]#CCP(COCS)c1nn[nH]n1 + hydrogen atom, [H]	132.9
C-C	[C]#C + [CH2]P(COCS)c1nn[nH]n1	122.7
N-H	C#CCP(COCS)C1=N[N]N=N1 + hydrogen atom, [H]	105.4
C-P	C#CC[P]COCS + [c]1nn[nH]n1	96.6
C-H	C#CCP(CO[CH]S)c1nn[nH]n1 + hydrogen atom, [H]	94.4
C-H	C#CCP([CH]OCS)c1nn[nH]n1 + hydrogen atom, [H]	93.3
C-H	C#C[CH]P(COCS)c1nn[nH]n1 + hydrogen atom, [H]	88.5
S-H	C#CCP(COC[S])c1nn[nH]n1 + hydrogen atom, [H]	87.5
C-O	C#CCP([CH2])c1nn[nH]n1 + [O]CS	80.9
C-O	C#CCP(C[O])c1nn[nH]n1 + [CH2]S	75.3
C-S	C#CCP(CO[CH2])c1nn[nH]n1 + sulfanyl radical, [SH]	73.3
C-P	C#CC[P]c1nn[nH]n1 + [CH2]OCS	68.4
C-P	C#C[CH2] + SCOC[P]c1nn[nH]n1	62.4

## CC#CC1=CC1

bond	radicals formed	bond dissociation enthalpy (kcal/mol)
C-C	[C]#CC + [C]1=CC1	137.5
C-C	methyl radical, [CH3] + [C]#CC1=CC1	123.5
C-H	CC#CC1=[C]C1 + hydrogen atom, [H]	107.8
C-H	CC#CC1=C[CH]1 + hydrogen atom, [H]	99.3
C-H	[CH2]C#CC1=CC1 + hydrogen atom, [H]	87.2